## Isomers (calculated, gas phase, 298.15 K)

### C8H14O (±0.008 eV)

isomer: enthalpy above the lowest of these (eV)
- CC/C(=C/OC)C1CC1: 0.037
- CC/C(=C\OC)C1CC1: 0.000

### C4H6O2 (±0.013 eV)

- C=C[C@H](O)C=O: 0.036
- O=C/C=C/CO: 0.000

### C16H21N3O3Si (±0.04 eV)

- COc1nc([C@H](O)c2cc([Si](C)(C)C)ccn2)ncc1C(C)=O: 0.506
- Cn1ncnc1OC(=O)c1c(O)ccc2c1[C@H]([Si](C)(C)C)CC2: 0.000
- Cc1cnc(C=O)c(NO)c1COc1ccnc([Si](C)(C)C)c1: 2.516
- C#C/C(=N\[C@H]1CCNO1)c1cc([Si](C)(C)C)c([N+](=O)[O-])cc1C: 6.637

### C11H22N2 (±0.02 eV)

- C1CC[C@H]2CCNCCC[C@H]2NC1: 0.618
- CCN1[C@H]2CN(C)CC[C@H]2C[C@H]1C: 0.222
- NC[C@H]1CCCC[C@H]2CCC[C@H]2N1: 0.000
- C1CC[C@H]2CCNCC[C@@H]2CNC1: 0.685
- CN(C1CCCCC1)[C@H]1CCCN1: 0.282
- CN(CN)[C@]12CCCC[C@H]1CCC2: 0.105

### C15H28N2O3S (±0.04 eV)

- CO[C@]1(C)CN[C@H]2[C@@H]1[C@@H](O)C[C@H]2NC[C@@H]1O[C@H](C)CCS1: 0.455
- O=S(=O)(NC1CCCC1)[C@H]1CCN[C@H]2CCCO[C@@H]2CC1: 0.000
- OC[C@H]1CCCC[C@H](NC[C@@H]2CO[C@H]3NCSC[C@@]23O)C1: 0.255
- CN1CN[C@H](S(C)(=O)=O)C[C@@H]2CC[C@H](OC3CCCC3)[C@H]21: 0.413

### C8H6BrN3 (±0.02 eV)

- Brc1cc(-c2ccncc2)n[nH]1: 0.000
- Brc1cc(-c2ccncc2)[nH]n1: 0.018
- C=Cn1cc2cnnc(Br)c2c1: 1.330

### C15H27N5O3Si (±0.04 eV)

- C[C@H]1CCC[C@]2(N)[C@H]([Si](C)(C)C)CCN[C@]12OC(=O)c1nnon1: 2.621
- C[C@H](O[C@@H](Oc1ncncn1)C1CCN(C(N)=O)CC1)[Si](C)(C)C: 0.000

### C11H17N3O2 (±0.011 eV)

- c1nocc1OCN1CNC[C@H]2CCC[C@H]21: 0.007
- c1nocc1OCN1CNC[C@H]2CCC[C@@H]21: 0.000